## Computed conformers (isolated molecules, atoms numbered as in the SMILES, hydrogens last, from a machine-learned potential, ±0.004 eV)

### O=C[C@@H](Cc1cccs1)[C@H]1CO1

| conformer | shape | ΔE (eV) |
| --- | --- | --- |
| 1 | O1-C2-C3-C4 -133°; C2-C3-C4-C5 65°; C3-C4-C5-C6 88°; C2-C3-C10-C11 100° | 0.000 |
| 2 | O1-C2-C3-C4 17°; C2-C3-C4-C5 73°; C3-C4-C5-C6 -80°; C2-C3-C10-C11 -31° | 0.003 |
| 3 | O1-C2-C3-C4 -27°; C2-C3-C4-C5 -71°; C3-C4-C5-C6 90°; C2-C3-C10-C11 -42° | 0.009 |
| 4 | O1-C2-C3-C4 -14°; C2-C3-C4-C5 -180°; C3-C4-C5-C6 -112°; C2-C3-C10-C11 -42° | 0.014 |
| 5 | O1-C2-C3-C4 -123°; C2-C3-C4-C5 -67°; C3-C4-C5-C6 -78°; C2-C3-C10-C11 95° | 0.037 |

### O=C[C@@H](Cc1cccs1)OC(F)(F)F

| conformer | shape | ΔE (eV) |
| --- | --- | --- |
| 1 | O1-C2-C3-C4 50°; C2-C3-C4-C5 -173°; C3-C4-C5-C6 -95°; C2-C3-O10-C11 102°; C3-O10-C11-F12 62° | 0.000 |
| 2 | O1-C2-C3-C4 58°; C2-C3-C4-C5 -171°; C3-C4-C5-C6 99°; C2-C3-O10-C11 95°; C3-O10-C11-F12 62° | 0.005 |
| 3 | O1-C2-C3-C4 69°; C2-C3-C4-C5 56°; C3-C4-C5-C6 -100°; C2-C3-O10-C11 89°; C3-O10-C11-F12 65° | 0.007 |
| 4 | O1-C2-C3-C4 46°; C2-C3-C4-C5 64°; C3-C4-C5-C6 -89°; C2-C3-O10-C11 140°; C3-O10-C11-F12 -62° | 0.015 |
| 5 | O1-C2-C3-C4 5°; C2-C3-C4-C5 -81°; C3-C4-C5-C6 89°; C2-C3-O10-C11 132°; C3-O10-C11-F12 56° | 0.050 |

### O=C[C@@H](Cc1cccs1)c1ccc([N+](=O)[O-])cc1

| conformer | shape | ΔE (eV) |
| --- | --- | --- |
| 1 | O1-C2-C3-C4 -5°; C2-C3-C4-C5 -179°; C3-C4-C5-C6 -102°; C2-C3-C10-C11 -50°; C12-C13-N14-O15 179° | 0.000 |
| 2 | O1-C2-C3-C4 -6°; C2-C3-C4-C5 -176°; C3-C4-C5-C6 84°; C2-C3-C10-C11 130°; C12-C13-N14-O15 179° | 0.015 |
| 3 | O1-C2-C3-C4 12°; C2-C3-C4-C5 77°; C3-C4-C5-C6 98°; C2-C3-C10-C11 137°; C12-C13-N14-O15 0° | 0.031 |
| 4 | O1-C2-C3-C4 -18°; C2-C3-C4-C5 -73°; C3-C4-C5-C6 90°; C2-C3-C10-C11 -57°; C12-C13-N14-O15 0° | 0.041 |

### O=C[C@@H](Cc1ccncc1)C(F)(F)F

| conformer | shape | ΔE (eV) |
| --- | --- | --- |
| 1 | O1-C2-C3-C4 -5°; C2-C3-C4-C5 -80°; C3-C4-C5-C6 95°; C2-C3-C11-F12 173° | 0.000 |
| 2 | O1-C2-C3-C4 26°; C2-C3-C4-C5 70°; C3-C4-C5-C6 95°; C2-C3-C11-F12 -177° | 0.040 |
| 3 | O1-C2-C3-C4 19°; C2-C3-C4-C5 -160°; C3-C4-C5-C6 68°; C2-C3-C11-F12 -62° | 0.041 |
| 4 | O1-C2-C3-C4 120°; C2-C3-C4-C5 -63°; C3-C4-C5-C6 165°; C2-C3-C11-F12 57° | 0.076 |

### O=C[C@@H](Cc1ccncc1)C1CCC1

| conformer | shape | ΔE (eV) |
| --- | --- | --- |
| 1 | O1-C2-C3-C4 -18°; C2-C3-C4-C5 -73°; C3-C4-C5-C6 -85°; C2-C3-C11-C12 168° | 0.000 |
| 2 | O1-C2-C3-C4 13°; C2-C3-C4-C5 76°; C3-C4-C5-C6 -83°; C2-C3-C11-C12 166° | 0.015 |
| 3 | O1-C2-C3-C4 -125°; C2-C3-C4-C5 69°; C3-C4-C5-C6 -79°; C2-C3-C11-C12 171° | 0.032 |
| 4 | O1-C2-C3-C4 -15°; C2-C3-C4-C5 -75°; C3-C4-C5-C6 96°; C2-C3-C11-C12 -77° | 0.038 |
| 5 | O1-C2-C3-C4 -112°; C2-C3-C4-C5 -64°; C3-C4-C5-C6 103°; C2-C3-C11-C12 171° | 0.040 |

### O=C[C@@H](Cc1ccncc1)OC(F)(F)F

| conformer | shape | ΔE (eV) |
| --- | --- | --- |
| 1 | O1-C2-C3-C4 56°; C2-C3-C4-C5 -172°; C3-C4-C5-C6 90°; C2-C3-O11-C12 97°; C3-O11-C12-F13 -177° | 0.000 |
| 2 | O1-C2-C3-C4 55°; C2-C3-C4-C5 -172°; C3-C4-C5-C6 84°; C2-C3-O11-C12 97°; C3-O11-C12-F13 -56° | 0.000 |
| 3 | O1-C2-C3-C4 62°; C2-C3-C4-C5 60°; C3-C4-C5-C6 85°; C2-C3-O11-C12 91°; C3-O11-C12-F13 65° | 0.010 |
| 4 | O1-C2-C3-C4 44°; C2-C3-C4-C5 65°; C3-C4-C5-C6 -92°; C2-C3-O11-C12 138°; C3-O11-C12-F13 -62° | 0.015 |
| 5 | O1-C2-C3-C4 6°; C2-C3-C4-C5 -82°; C3-C4-C5-C6 94°; C2-C3-O11-C12 129°; C3-O11-C12-F13 177° | 0.056 |